Calculated bond dissociation enthalpy by substituent (gas phase, 298.15 K, ±0.5 kcal/mol):

substituent,molecule,product,bond dissociation enthalpy (kcal/mol)
ethyl,CCCOC(=O)NCN,CCCO[C]=O + [NH]CN,101.7
H,COC(=O)NCN,CO[C]=O + [NH]CN,102.2
benzyl,NCNC(=O)OCCc1ccccc1,[NH]CN + O=[C]OCCc1ccccc1,102.3
acetamido,CC(=O)NCOC(=O)NCN,CC(=O)NCO[C]=O + [NH]CN,103.6
bromo,NCNC(=O)OCBr,[NH]CN + O=[C]OCBr,104.3
trifluoromethyl,NCNC(=O)OCC(F)(F)F,[NH]CN + O=[C]OCC(F)(F)F,104.4
formyl,NCNC(=O)OCC=O,[NH]CN + O=[C]OCC=O,104.6
methylsulfonyl,CS(=O)(=O)COC(=O)NCN,CS(=O)(=O)CO[C]=O + [NH]CN,104.8